## Reaction enthalpies from bond strengths, computed (isolated molecules, 298.15 K, bond dissociation enthalpies in kcal/mol, from a machine-learned potential, ±0.5 kcal/mol)

CNc1nnc(F)o1 + Br -> CBr + Nc1nnc(F)o1; broken C-N in CNc1nnc(F)o1 72.8, Br-H in Br 87.2; formed C-Br in CBr 70.2, N-H in Nc1nnc(F)o1 90.6; ΔH 160.0 - 160.8 = -0.8 kcal/mol